## Electron affinities of radicals (calculated, gas phase, 298.15 K, from a machine-learned potential, ±2 kJ/mol)

| radical | anion | electron affinity (kJ/mol) |
| --- | --- | --- |
| [CH2]C(=O)CC(C)S(C)(=O)=O | [CH2-]C(=O)CC(C)S(C)(=O)=O | 230 |
| CC(=O)[CH]C(C)S(C)(=O)=O | CC(=O)[CH-]C(C)S(C)(=O)=O | 252 |
| C[C](CC(C)=O)S(C)(=O)=O | CC(=O)C[C-](C)S(C)(=O)=O | 199 |
| [CH2]S(=O)(=O)C(C)CC(C)=O | [CH2-]S(=O)(=O)C(C)CC(C)=O | 236 |
| [CH2]C(=O)CC(C)[N+](=O)[O-] | [CH2-]C(=O)CC(C)[N+](=O)[O-] | 233 |
| CC(=O)[CH]C(C)[N+](=O)[O-] | CC(=O)[CH-]C(C)[N+](=O)[O-] | 240 |
| [CH2]C(=O)NC(C)C | [CH2-]C(=O)NC(C)C | 147 |
| CC(=O)[N]C(C)C | CC(=O)[N-]C(C)C | 257 |
| [CH2]C(=O)NC(C)CC(=O)O | [CH2-]C(=O)NC(C)CC(=O)O | 232 |
| CC(=O)[N]C(C)CC(=O)O | CC(=O)[N-]C(C)CC(=O)O | 342 |
| CC(=O)NC(C)[CH]C(=O)O | CC(=O)NC(C)[CH-]C(=O)O | 226 |
| CC(=O)NC(C)CC([O])=O | CC(=O)NC(C)CC(=O)[O-] | 385 |
| [CH2]C(=O)NC(C)CC(C)(C)C | [CH2-]C(=O)NC(C)CC(C)(C)C | 158 |
| CC(=O)[N]C(C)CC(C)(C)C | CC(=O)[N-]C(C)CC(C)(C)C | 265 |
| [CH2]C(=O)NC(C)CC(C)C | [CH2-]C(=O)NC(C)CC(C)C | 155 |
| CC(=O)[N]C(C)CC(C)C | CC(=O)[N-]C(C)CC(C)C | 265 |
| [CH2]C(=O)NC(C)CC(F)(F)F | [CH2-]C(=O)NC(C)CC(F)(F)F | 179 |
| CC(=O)[N]C(C)CC(F)(F)F | CC(=O)[N-]C(C)CC(F)(F)F | 293 |
| [CH2]C(=O)NC(C)CCO | [CH2-]C(=O)NC(C)CCO | 197 |
| CC(=O)[N]C(C)CCO | CC(=O)[N-]C(C)CCO | 301 |